Conformers of C(#C[C@H]1CCNCN1CSc1ccccc1)C1CCCC1, calculated (gas phase, atoms numbered as in the SMILES, hydrogens last, ±0.1 kcal/mol):

{"conformer": "1", "shape": "C7-N8-C9-S10 -172°; N8-C9-S10-C11 -98°; C9-S10-C11-C12 -61°; C2 on C3 axial; C9 on N8 equatorial", "delta_e_kcal_per_mol": 0.00}
{"conformer": "2", "shape": "C7-N8-C9-S10 -163°; N8-C9-S10-C11 65°; C9-S10-C11-C12 -99°; C2 on C3 axial; C9 on N8 equatorial", "delta_e_kcal_per_mol": 1.04}
{"conformer": "3", "shape": "C7-N8-C9-S10 -166°; N8-C9-S10-C11 55°; C9-S10-C11-C12 -141°; C2 on C3 axial; C9 on N8 equatorial", "delta_e_kcal_per_mol": 1.27}
{"conformer": "4", "shape": "C7-N8-C9-S10 -71°; N8-C9-S10-C11 -76°; C9-S10-C11-C12 12°; C2 on C3 equatorial; C9 on N8 axial", "delta_e_kcal_per_mol": 2.27}
{"conformer": "5", "shape": "C7-N8-C9-S10 -72°; N8-C9-S10-C11 -66°; C9-S10-C11-C12 172°; C2 on C3 equatorial; C9 on N8 axial", "delta_e_kcal_per_mol": 2.45}